## Computed deprotonation enthalpies (gas phase, 298.15 K, machine-learned potential, ±2 kJ/mol)

### O=C(O)CC1CCC=C1CO

ion formed             atom  deprotonation enthalpy (kJ/mol)
O=C([O-])CC1CCC=C1CO   O     1394.9
O=C(O)[CH-]C1CCC=C1CO  C     1483.8

### C#Cc1ccnc(F)c1

ion formed         atom  deprotonation enthalpy (kJ/mol)
[C-]#Cc1ccnc(F)c1  C     1505.9